A relaxed molecule: calculated positions (Å); atoms in the order of the SMILES, hydrogens last

COP(=O)(OC)c1ncccc1C(C)C:

atom x y z
C1 -2.844 0.364 2.104
O2 -1.631 0.687 1.408
P3 -0.431 -0.332 1.502
O4 -0.752 -1.735 1.232
O5 0.110 -0.049 2.953
C6 1.092 -0.925 3.523
C7 0.762 0.376 0.343
N8 1.879 0.850 0.916
C9 2.828 1.340 0.121
C10 2.706 1.382 -1.262
C11 1.552 0.883 -1.842
C12 0.539 0.354 -1.041
C13 -0.697 -0.256 -1.663
C14 -1.289 0.628 -2.758
C15 -0.368 -1.651 -2.195
H16 -3.575 1.108 1.806
H17 -3.183 -0.631 1.824
H18 -2.681 0.414 3.178
H19 2.071 -0.664 3.132
H20 1.062 -0.768 4.595
H21 0.850 -1.960 3.290
H22 3.716 1.714 0.612
H23 3.500 1.797 -1.866
H24 1.439 0.898 -2.916
H25 -1.451 -0.370 -0.887
H26 -0.621 0.710 -3.616
H27 -2.223 0.195 -3.115
H28 -1.496 1.633 -2.391
H29 0.406 -1.595 -2.963
H30 -1.254 -2.105 -2.639
H31 -0.020 -2.293 -1.388

Bonds of each atom but hydrogen, with their lengths:
C1: O2 1.435, H16 1.085, H17 1.088, H18 1.087
O2: C1 1.435, P3 1.577
P3: O2 1.577, O4 1.464, O5 1.574, C7 1.808
O4: P3 1.464
O5: P3 1.574, C6 1.434
C6: O5 1.434, H19 1.086, H20 1.084, H21 1.088
C7: P3 1.808, N8 1.342, C12 1.402
N8: C7 1.342, C9 1.331
C9: N8 1.331, C10 1.389, H22 1.081
C10: C9 1.389, C11 1.385, H23 1.080
C11: C10 1.385, C12 1.396, H24 1.080
C12: C7 1.402, C11 1.396, C13 1.512
C13: C12 1.512, C14 1.527, C15 1.529, H25 1.088
C14: C13 1.527, H26 1.090, H27 1.090, H28 1.090
C15: C13 1.529, H29 1.092, H30 1.090, H31 1.088

Double bond: P3=O4
Aromatic bonds: C7:N8, C7:C12, N8:C9, C9:C10, C10:C11, C11:C12